# Conformers (computed, gas phase, atoms numbered as in the SMILES, hydrogens last, ±0.4 kJ/mol)

## CO/N=C/n1cc(C#Cn2nnc(C)n2)c(/C=N\O)c1Br

{"conformer": "1", "shape": "C1-O2-N3-C4 -179°; N3-C4-N5-C6 1°; C7-C16-C17-N18 42°; C17-N18-O19-H31 -175°", "energy_above_the_lowest_kj_per_mol": 0.00}
{"conformer": "2", "shape": "C1-O2-N3-C4 178°; N3-C4-N5-C6 -2°; C7-C16-C17-N18 -40°; C17-N18-O19-H31 174°", "energy_above_the_lowest_kj_per_mol": 0.14}
{"conformer": "3", "shape": "C1-O2-N3-C4 179°; N3-C4-N5-C6 0°; C7-C16-C17-N18 42°; C17-N18-O19-H31 -176°", "energy_above_the_lowest_kj_per_mol": 0.64}
{"conformer": "4", "shape": "C1-O2-N3-C4 180°; N3-C4-N5-C6 2°; C7-C16-C17-N18 133°; C17-N18-O19-H31 -178°", "energy_above_the_lowest_kj_per_mol": 2.44}
{"conformer": "5", "shape": "C1-O2-N3-C4 180°; N3-C4-N5-C6 -1°; C7-C16-C17-N18 47°; C17-N18-O19-H31 -179°", "energy_above_the_lowest_kj_per_mol": 3.34}

## CO/N=C\n1cc(C#Cn2nnc(C)n2)c(/C=N/O)c1Br

{"conformer": "1", "shape": "C1-O2-N3-C4 180°; N3-C4-N5-C6 4°; C7-C16-C17-N18 0°; C17-N18-O19-H31 -180°", "energy_above_the_lowest_kj_per_mol": 0.00}
{"conformer": "2", "shape": "C1-O2-N3-C4 179°; N3-C4-N5-C6 1°; C7-C16-C17-N18 0°; C17-N18-O19-H31 179°", "energy_above_the_lowest_kj_per_mol": 1.47}
{"conformer": "3", "shape": "C1-O2-N3-C4 -180°; N3-C4-N5-C6 4°; C7-C16-C17-N18 2°; C17-N18-O19-H31 -179°", "energy_above_the_lowest_kj_per_mol": 1.53}
{"conformer": "4", "shape": "C1-O2-N3-C4 179°; N3-C4-N5-C6 1°; C7-C16-C17-N18 -180°; C17-N18-O19-H31 180°", "energy_above_the_lowest_kj_per_mol": 4.97}
{"conformer": "5", "shape": "C1-O2-N3-C4 180°; N3-C4-N5-C6 1°; C7-C16-C17-N18 -180°; C17-N18-O19-H31 180°", "energy_above_the_lowest_kj_per_mol": 5.36}

## CO/N=C\n1cc(C#Cn2nnc(C)n2)c(/C=N\O)c1Br

{"conformer": "1", "shape": "C1-O2-N3-C4 -180°; N3-C4-N5-C6 3°; C7-C16-C17-N18 43°; C17-N18-O19-H31 -175°", "energy_above_the_lowest_kj_per_mol": 0.00}
{"conformer": "2", "shape": "C1-O2-N3-C4 -179°; N3-C4-N5-C6 1°; C7-C16-C17-N18 44°; C17-N18-O19-H31 -176°", "energy_above_the_lowest_kj_per_mol": 0.16}
{"conformer": "3", "shape": "C1-O2-N3-C4 -179°; N3-C4-N5-C6 -1°; C7-C16-C17-N18 45°; C17-N18-O19-H31 -177°", "energy_above_the_lowest_kj_per_mol": 0.26}
{"conformer": "4", "shape": "C1-O2-N3-C4 179°; N3-C4-N5-C6 3°; C7-C16-C17-N18 133°; C17-N18-O19-H31 -178°", "energy_above_the_lowest_kj_per_mol": 1.93}
{"conformer": "5", "shape": "C1-O2-N3-C4 180°; N3-C4-N5-C6 2°; C7-C16-C17-N18 131°; C17-N18-O19-H31 -178°", "energy_above_the_lowest_kj_per_mol": 2.34}

## C=CC[C@@H]1CC[C@@H](CC#N)C1=O

{"conformer": "1", "shape": "C1-C2-C3-C4 118°; C2-C3-C4-C5 -64°; C6-C7-C8-C9 53°", "energy_above_the_lowest_kj_per_mol": 0.00}
{"conformer": "2", "shape": "C1-C2-C3-C4 -115°; C2-C3-C4-C5 62°; C6-C7-C8-C9 55°", "energy_above_the_lowest_kj_per_mol": 0.05}
{"conformer": "3", "shape": "C1-C2-C3-C4 -116°; C2-C3-C4-C5 62°; C6-C7-C8-C9 -64°", "energy_above_the_lowest_kj_per_mol": 0.22}
{"conformer": "4", "shape": "C1-C2-C3-C4 101°; C2-C3-C4-C5 55°; C6-C7-C8-C9 -63°", "energy_above_the_lowest_kj_per_mol": 1.71}
{"conformer": "5", "shape": "C1-C2-C3-C4 -115°; C2-C3-C4-C5 -63°; C6-C7-C8-C9 -64°", "energy_above_the_lowest_kj_per_mol": 1.99}